**Enthalpies of isomers (computed, isolated molecules, 298.15 K, ±0.4 kcal/mol)**

**C6H12N2**

isomer,enthalpy above the lowest of these (kcal/mol)
C#CC[C@@H](N)CCN,39.8
NCCC#CCCN,38.8
NC/C=N/CC1CC1,33.9
NC/N=C/CC1CC1,32.0
C=CC/C=N/CCN,27.5
C=CC/N=C/CCN,27.5
N/C=N/CC1CCC1,21.2
N=C(N)CC1CCC1,13.1
CN(C)CCCC#N,12.9
N#CCCCCCN,3.7
C[C@@H](CC#N)CCN,1.3
CCC[C@@H](N)CC#N,0.0

**C6H14O2Si**

isomer,enthalpy above the lowest of these (kcal/mol)
C[Si](C)(C)C1COOC1,72.9
CO[C@@H]1O[C@@H]1[Si](C)(C)C,43.1
C[Si](C)(C)[C@@H]1O[C@H]1CO,37.0
CCC[C@@H]([SiH3])OC(C)=O,29.6
COCC(=O)[Si](C)(C)C,28.9
C[Si](C)(C)[C@@H]1COCO1,26.1
C[Si](C)(C)C(=O)CCO,16.3
CC(=O)OC[Si](C)(C)C,0.0

**C22H35NO**

isomer,enthalpy above the lowest of these (kcal/mol)
CC(C)[C@@H]1C[C@H](CCCc2ccccc2)[C@@H](C(N)=O)[C@@H](C(C)C)C1,2.8
CC(C)[C@@H]1C[C@@H](CCCc2ccccc2)[C@@H](C(N)=O)[C@H](C(C)C)C1,0.5
CC(C)[C@@H]1C[C@@H](CCCc2ccccc2)[C@H](C(N)=O)[C@H](C(C)C)C1,0.0

**C16H30N4O**

isomer,enthalpy above the lowest of these (kcal/mol)
CC(=O)N[C@@H]1C[C@H]2CCN[C@@H]2[C@@H]1CC[C@@H]1CCNCNC1,15.5
CC(=O)N[C@@H]1C[C@@H]2CCN[C@@H]2[C@H]1CC[C@H]1CCNCNC1,3.4
CC(=O)N[C@@H]1C[C@@H]2CCN[C@@H]2[C@H]1CC[C@@H]1CCNCNC1,3.3
CC(=O)N[C@@H]1C[C@@H]2CCN[C@@H]2[C@@H]1CC[C@H]1CCNCNC1,0.0

**C20H35NOS**

isomer,enthalpy above the lowest of these (kcal/mol)
CS[C@@]1(O)C[C@@H](C)[C@@H]1C[C@H]1[C@@H](C)[C@@H]2CCCCC[C@]23CCN[C@@H]13,22.2
CS[C@@]1(O)C[C@@H](C)[C@H]1C[C@@H]1[C@@H](C)[C@H]2CCCCC[C@]23CCN[C@@H]13,10.6
CS[C@@]1(O)C[C@@H](C)[C@@H]1C[C@@H]1[C@H](C)[C@@H]2CCCCC[C@@]23CCN[C@@H]13,5.8
CS[C@@]1(O)C[C@@H](C)[C@@H]1C[C@H]1[C@@H](C)[C@@H]2CCCCC[C@]23CCN[C@H]13,0.0

**C7H14O4**

isomer,enthalpy above the lowest of these (kcal/mol)
OCCCOCOC[C@@H]1CO1,58.1
COCOCOCCC(C)=O,34.9
COCC[C@@H](CO)C(=O)OC,16.9
CCCOC(=O)OCCOC,13.5
CCCOC(=O)OCCCO,0.0